A distorted molecule, calculated positions (Å) and forces (eV/Å, ±0.009). Atoms in the order of the SMILES, hydrogens last

## C#CC[C@H](Cl)P(C)C

Energy above the relaxed shape: 1.903 eV

atom,x (Å),y (Å),z (Å),Fx (eV/Å),Fy (eV/Å),Fz (eV/Å)
C1,0.124,3.616,1.336,6.642,17.961,4.825
C2,-0.252,2.633,1.030,-5.184,-12.736,-3.401
C3,-0.786,1.335,0.737,2.278,-1.650,2.345
C4,0.365,0.367,0.376,-0.650,-0.200,-0.237
Cl5,1.150,0.855,-1.129,0.304,0.439,-0.485
P6,-0.223,-1.381,0.338,-0.237,-0.556,-1.084
C7,1.272,-2.254,-0.355,0.052,1.389,4.455
C8,-1.235,-1.379,-1.236,1.068,3.541,0.631
H9,0.514,4.772,1.585,-1.349,-4.211,-0.820
H10,-1.407,1.409,-0.069,-2.127,-0.128,-1.899
H11,-1.229,0.850,1.651,-0.132,0.764,-0.941
H12,1.120,0.426,1.133,0.434,0.047,0.458
H13,0.974,-3.245,-0.456,-0.322,-1.791,-0.496
H14,1.634,-1.794,-1.214,0.838,0.610,-1.355
H15,1.971,-2.215,0.577,-0.607,-0.105,-1.989
H16,-0.649,-0.941,-2.095,-0.723,-0.519,0.873
H17,-2.157,-0.804,-1.057,0.349,0.105,-0.197
H18,-1.557,-2.322,-1.424,-0.636,-2.959,-0.683